Bonds broken and formed (calculated, isolated molecules, 298.15 K, bond dissociation enthalpies in kcal/mol, ±0.6 kcal/mol):

CSc1cccc(NC(=O)CC(C)=O)c1 + bromine (BrBr) -> CSc1cccc(NC(=O)CBr)c1 + CC(=O)Br
Broken: C-C in CSc1cccc(NC(=O)CC(C)=O)c1 80.9, Br-Br in bromine (BrBr) 46.0
Formed: C-Br in CSc1cccc(NC(=O)CBr)c1 65.8, C-Br in CC(=O)Br 69.3
ΔH = 126.9 - 135.1 = -8.2 kcal/mol

CSc1cccc(NC(=O)CCO)c1 + chloromethane (CCl) -> methane (C) + CSc1ccc(Cl)c(NC(=O)CCO)c1
Broken: H-C in CSc1cccc(NC(=O)CCO)c1 113.8, C-Cl in chloromethane (CCl) 83.6
Formed: H-C in methane (C) 104.7, C-Cl in CSc1ccc(Cl)c(NC(=O)CCO)c1 98.8
ΔH = 197.4 - 203.5 = -6.1 kcal/mol